**Effects of one substituent, computed (gas phase, 298.15 K, ±0.6 kcal/mol)**

**Bond dissociation enthalpy**

{"substituent": "benzyl", "molecule": "CC(F)CCc1ccccc1", "product": "C[C](F)CCc1ccccc1 + [H]", "bond_dissociation_enthalpy_kcal_per_mol": 98.9}
{"substituent": "carboxy", "molecule": "CC(F)CC(=O)O", "product": "C[C](F)CC(=O)O + [H]", "bond_dissociation_enthalpy_kcal_per_mol": 99.4}
{"substituent": "amino", "molecule": "CC(F)CN", "product": "C[C](F)CN + [H]", "bond_dissociation_enthalpy_kcal_per_mol": 98.9}
{"substituent": "isopropyl", "molecule": "CC(C)CC(C)F", "product": "C[C](F)CC(C)C + [H]", "bond_dissociation_enthalpy_kcal_per_mol": 97.7}
{"substituent": "methyl", "molecule": "CCC(C)F", "product": "CC[C](C)F + [H]", "bond_dissociation_enthalpy_kcal_per_mol": 98.3}

**Deprotonation enthalpy**

{"substituent": "H", "molecule": "CNS(=O)(=O)c1cccc(CN)c1", "product": "C[N-]S(=O)(=O)c1cccc(CN)c1", "deprotonation_enthalpy_kcal_per_mol": 343.1}
{"substituent": "fluoro", "molecule": "NCc1cccc(S(=O)(=O)NCF)c1", "product": "NCc1cccc(S(=O)(=O)[N-]CF)c1", "deprotonation_enthalpy_kcal_per_mol": 333.9}
{"substituent": "cyano", "molecule": "N#CCNS(=O)(=O)c1cccc(CN)c1", "product": "N#CC[N-]S(=O)(=O)c1cccc(CN)c1", "deprotonation_enthalpy_kcal_per_mol": 330.5}
{"substituent": "formyl", "molecule": "NCc1cccc(S(=O)(=O)NCC=O)c1", "product": "NCc1cccc(S(=O)(=O)[N-]CC=O)c1", "deprotonation_enthalpy_kcal_per_mol": 335.2}
{"substituent": "ethynyl", "molecule": "C#CCNS(=O)(=O)c1cccc(CN)c1", "product": "C#CC[N-]S(=O)(=O)c1cccc(CN)c1", "deprotonation_enthalpy_kcal_per_mol": 337.5}

{"substituent": "cyclopropyl", "molecule": "Nc1ccc(CNC(=O)CC2CC2)cc1", "product": "Nc1ccc(C[N-]C(=O)CC2CC2)cc1", "deprotonation_enthalpy_kcal_per_mol": 356.8}
{"substituent": "dimethylamino", "molecule": "CN(C)CC(=O)NCc1ccc(N)cc1", "product": "CN(C)CC(=O)[N-]Cc1ccc(N)cc1", "deprotonation_enthalpy_kcal_per_mol": 358.2}
{"substituent": "H", "molecule": "CC(=O)NCc1ccc(N)cc1", "product": "CC(=O)[N-]Cc1ccc(N)cc1", "deprotonation_enthalpy_kcal_per_mol": 357.9}
{"substituent": "ethyl", "molecule": "CCCC(=O)NCc1ccc(N)cc1", "product": "CCCC(=O)[N-]Cc1ccc(N)cc1", "deprotonation_enthalpy_kcal_per_mol": 356.9}
{"substituent": "difluoromethyl", "molecule": "Nc1ccc(CNC(=O)CC(F)F)cc1", "product": "Nc1ccc(C[N-]C(=O)CC(F)F)cc1", "deprotonation_enthalpy_kcal_per_mol": 349.0}